# Effects of one substituent (computed, gas phase, 298.15 K, ±0.6 kcal/mol)

## Bond dissociation enthalpy

| substituent | molecule | product | bond dissociation enthalpy (kcal/mol) |
| --- | --- | --- | --- |
| tert-butyl | CC(C)(C)[SiH2]CS(C)(=O)=O | CC(C)(C)[SiH2][CH]S(C)(=O)=O + [H] | 99.7 |
| acetyl | CC(=O)[SiH2]CS(C)(=O)=O | CC(=O)[SiH2][CH]S(C)(=O)=O + [H] | 100.0 |
| H | CS(=O)(=O)C[SiH3] | CS(=O)(=O)[CH][SiH3] + [H] | 100.2 |
| phenyl | CS(=O)(=O)C[SiH2]c1ccccc1 | CS(=O)(=O)[CH][SiH2]c1ccccc1 + [H] | 100.3 |
| bromo | CS(=O)(=O)C[SiH2]Br | CS(=O)(=O)[CH][SiH2]Br + [H] | 100.4 |
| hydroxymethyl | CS(=O)(=O)C[SiH2]CO | CS(=O)(=O)[CH][SiH2]CO + [H] | 100.8 |

## Deprotonation enthalpy

| substituent | molecule | product | deprotonation enthalpy (kcal/mol) |
| --- | --- | --- | --- |
| nitro | COc1cccc(S(=O)(=O)NC[N+](=O)[O-])c1 | COc1cccc(S(=O)(=O)N[CH-][N+](=O)[O-])c1 | 335.9 |
| formyl | COc1cccc(S(=O)(=O)NCC=O)c1 | COc1cccc(S(=O)(=O)N[CH-]C=O)c1 | 336.4 |
| acetyl | COc1cccc(S(=O)(=O)NCC(C)=O)c1 | COc1cccc(S(=O)(=O)N[CH-]C(C)=O)c1 | 340.4 |
| carboxy | COc1cccc(S(=O)(=O)NCC(=O)O)c1 | COc1cccc(S(=O)(=O)N[CH-]C(=O)O)c1 | 344.9 |
| methylsulfonyl | COc1cccc(S(=O)(=O)NCS(C)(=O)=O)c1 | COc1cccc(S(=O)(=O)N[CH-]S(C)(=O)=O)c1 | 348.4 |
| methoxycarbonyl | COC(=O)CNS(=O)(=O)c1cccc(OC)c1 | COC(=O)[CH-]NS(=O)(=O)c1cccc(OC)c1 | 349.7 |
| cyano | COc1cccc(S(=O)(=O)NCC#N)c1 | COc1cccc(S(=O)(=O)N[CH-]C#N)c1 | 353.2 |
| carbamoyl | COc1cccc(S(=O)(=O)NCC(N)=O)c1 | COc1cccc(S(=O)(=O)N[CH-]C(N)=O)c1 | 354.8 |

## Proton affinity

| substituent | molecule | product | proton affinity (kcal/mol) |
| --- | --- | --- | --- |
| bromo | COC(=O)c1ccnc(Br)n1 | COC(=O)c1ccnc(Br)[nH+]1 | 213.0 |
| carboxy | COC(=O)c1ccnc(C(=O)O)n1 | COC(=O)c1ccnc(C(=O)O)[nH+]1 | 214.9 |
| H | COC(=O)c1ccncn1 | COC(=O)c1ccnc[nH+]1 | 215.9 |
| mercapto | COC(=O)c1ccnc(S)n1 | COC(=O)c1ccnc(S)[nH+]1 | 217.3 |
| acetoxy | COC(=O)c1ccnc(OC(C)=O)n1 | COC(=O)c1ccnc(OC(C)=O)[nH+]1 | 220.6 |
| methoxycarbonyl | COC(=O)c1ccnc(C(=O)OC)n1 | COC(=O)c1ccnc(C(=O)OC)[nH+]1 | 220.9 |
| ethyl | CCc1nccc(C(=O)OC)n1 | CCc1nccc(C(=O)OC)[nH+]1 | 222.6 |
| cyclopropyl | COC(=O)c1ccnc(C2CC2)n1 | COC(=O)c1ccnc(C2CC2)[nH+]1 | 222.6 |
| methoxy | COC(=O)c1ccnc(OC)n1 | COC(=O)c1ccnc(OC)[nH+]1 | 222.8 |
| phenyl | COC(=O)c1ccnc(-c2ccccc2)n1 | COC(=O)c1ccnc(-c2ccccc2)[nH+]1 | 223.8 |
| methoxymethyl | COCc1nccc(C(=O)OC)n1 | COCc1nccc(C(=O)OC)[nH+]1 | 228.4 |
| dimethylamino | COC(=O)c1ccnc(N(C)C)n1 | COC(=O)c1ccnc(N(C)C)[nH+]1 | 230.5 |